A distorted molecule, calculated positions (bohr) and forces (hartree/bohr, ±0.00018). Atoms in the order of the SMILES, hydrogens last

## CC#C/C=C\C(=O)OCCC(C)=O

Energy above the relaxed shape: 0.0507 hartree

atom x y z Fx Fy Fz
C1 -1.063 -5.925 0.561 -0.0004 0.0005 -0.0002
C2 -1.649 -3.955 -1.275 0.0004 -0.0015 0.0013
C3 -2.053 -2.278 -2.772 -0.0004 0.0014 -0.0011
C4 -2.672 -0.394 -4.581 -0.0001 -0.0008 0.0002
C5 -1.633 1.912 -4.835 -0.0001 -0.0002 0.0000
C6 0.360 3.031 -3.239 -0.0004 0.0007 -0.0008
O7 0.655 5.289 -3.035 0.0001 -0.0002 0.0005
O8 1.778 1.302 -2.053 0.0007 0.0001 0.0012
C9 3.590 2.273 -0.276 0.0015 -0.0015 -0.0030
C10 2.294 2.783 2.223 0.0049 -0.0149 0.0043
C11 1.227 0.355 3.327 0.0795 -0.1111 0.0116
C12 -1.497 0.384 4.122 0.0117 -0.0107 0.0003
O13 2.806 -1.881 3.564 -0.0972 0.1377 -0.0144
H14 0.357 -5.256 1.892 0.0004 0.0004 0.0001
H15 -2.752 -6.464 1.605 -0.0003 -0.0001 -0.0001
H16 -0.345 -7.599 -0.392 0.0001 -0.0003 -0.0003
H17 -4.196 -0.875 -5.863 0.0003 0.0003 0.0001
H18 -2.375 3.190 -6.241 -0.0001 0.0003 -0.0001
H19 4.449 3.976 -1.033 -0.0003 0.0006 0.0002
H20 4.981 0.779 -0.074 -0.0006 0.0003 0.0005
H21 0.831 4.210 1.985 -0.0019 -0.0016 0.0009
H22 3.685 3.513 3.562 0.0004 0.0001 -0.0002
H23 -1.855 1.977 5.380 0.0016 0.0003 -0.0001
H24 -2.665 0.651 2.443 0.0008 -0.0001 -0.0011
H25 -1.997 -1.379 5.045 -0.0008 0.0004 -0.0001